## Calculated proton affinities (isolated molecules, 298.15 K, machine-learned potential, ±0.6 kcal/mol)

### O=C(O)c1ccc(-c2ccccc2)nc1

ion formed,atom,proton affinity (kcal/mol)
O=C(O)c1ccc(-c2ccccc2)[nH+]c1,N,224.4
OC(=[OH+])c1ccc(-c2ccccc2)nc1,O,197.7

### COc1cnccn1

ion formed,atom,proton affinity (kcal/mol)
COc1c[nH+]ccn1,N,214.8
COc1cncc[nH+]1,N,211.6
C[OH+]c1cnccn1,O,178.1

### Nc1ccc(C=Cc2ccccc2)cc1

ion formed,atom,proton affinity (kcal/mol)
[NH3+]c1ccc(C=Cc2ccccc2)cc1,N,212.5

### CCOc1ccccc1C(C)c1cnnc2nsnc12

ion formed,atom,proton affinity (kcal/mol)
CCOc1ccccc1C(C)c1cn[nH+]c2nsnc12,N,225.2
CCOc1ccccc1C(C)c1c[nH+]nc2nsnc12,N,225.0
CCOc1ccccc1C(C)c1cnnc2ns[nH+]c12,N,209.3
CCOc1ccccc1C(C)c1cnnc2[nH+]snc12,N,202.7